# Reaction energies, calculated (isolated molecules, 298.15 K, from a machine-learned potential, ±3 kJ/mol)

reaction: ΔH (kJ/mol)
CC(=O)NC1CCCC(C(C)(C)C)N1 + water (O) → acetic acid (CC(=O)O) + CC(C)(C)C1CCCC(N)N1: 24
CC(=O)NC1CCCC(C(C)(C)C)N1 + methane (C) → ethane (CC) + CC(C)(C)C1CCCC(NC=O)N1: 41
CC(=O)NC1CCCC(C(C)(C)C)N1 + methane (C) → CC(=O)NC1CCCC(C)N1 + isobutane (CC(C)C): 16
CC(=O)NC1CCCC(C(C)(C)C)N1 + chlorine (ClCl) → CC(=O)NC1CCCC(Cl)(C(C)(C)C)N1 + hydrogen chloride (Cl): -151
CC(=O)NC1CCCC(C(F)(F)F)N1 + chlorine (ClCl) → CC(=O)NC1CCC(Cl)C(C(F)(F)F)N1 + hydrogen chloride (Cl): -111
CC(=O)NC1CCCC(C(F)(F)F)N1 + methane (C) → ethane (CC) + O=CNC1CCCC(C(F)(F)F)N1: 41
CC(=O)NC1CCCC(C(F)(F)F)N1 + chlorine (ClCl) → CC(=O)NC1CCCC(Cl)(C(F)(F)F)N1 + hydrogen chloride (Cl): -128
CC(=O)NC1CCCC(C(F)(F)F)N1 + water (O) → acetic acid (CC(=O)O) + NC1CCCC(C(F)(F)F)N1: 21
CC(=O)NC1CCCC(C(N)=O)N1 + water (O) → acetic acid (CC(=O)O) + NC(=O)C1CCCC(N)N1: 25
CC(=O)NC1CCCC(C(N)=O)N1 + chlorine (ClCl) → CC(=O)NC1CC(Cl)CC(C(N)=O)N1 + hydrogen chloride (Cl): -124
CC(=O)NC1CCCC(C(N)=O)N1 + chlorine (ClCl) → NC(=O)C1CCCC(NC(=O)CCl)N1 + hydrogen chloride (Cl): -104
CC(=O)NC1CCCC(C(N)=O)N1 + water (O) → CC(=O)NC1CCCC(C(=O)O)N1 + ammonia (N): 20
CC(=O)NC1CCCC(CO)N1 + water (O) → acetic acid (CC(=O)O) + NC1CCCC(CO)N1: 23
CC(=O)NC1CCCC(CO)N1 + methane (C) → CC(=O)NC1CCCC(C)N1 + methanol (CO): 32
CC(=O)NC1CCCC(CO)N1 + chlorine (ClCl) → CC(=O)NC1(Cl)CCCC(CO)N1 + hydrogen chloride (Cl): -119
CC(=O)NC1CCCC(CO)N1 → CC(=O)NC1CCCC(C=O)N1 + hydrogen ([H][H]): 85
CC(=O)NC1CCCC(Cl)N1 + water (O) → acetic acid (CC(=O)O) + NC1CCCC(Cl)N1: 19
CC(=O)NC1CCCC(Cl)N1 + methane (C) → ethane (CC) + O=CNC1CCCC(Cl)N1: 38
CC(=O)NC1CCCC(Cl)N1 + water (O) → CC(=O)NC1CCCC(O)N1 + hydrogen chloride (Cl): 25
CC(=O)NC1CCCC(Cl)N1 + chlorine (ClCl) → CC(=O)NC1(Cl)CCCC(Cl)N1 + hydrogen chloride (Cl): -125
CC(=O)NC1CCCC(N(C)C)N1 + methane (C) → ethane (CC) + CN(C)C1CCCC(NC=O)N1: 40
CC(=O)NC1CCCC(N(C)C)N1 + chlorine (ClCl) → CC(=O)NC1CC(Cl)CC(N(C)C)N1 + hydrogen chloride (Cl): -131
CC(=O)NC1CCCC(N(C)C)N1 + water (O) → acetic acid (CC(=O)O) + CN(C)C1CCCC(N)N1: 23